Enthalpies of isomers (computed, isolated molecules, 298.15 K)

C7H12BNO3 (±0.9 kJ/mol):

isomer: ΔH relative to the lowest isomer listed (kJ/mol)
N#C[C@@H]1[C@@H](O)CCC[C@H]1B(O)O: 9.6
N#C[C@@H]1[C@@H](B(O)O)CCC[C@@H]1O: 3.8
N#C[C@H]1[C@@H](B(O)O)CCC[C@@H]1O: 2.9
N#C[C@@H]1[C@H](O)CCC[C@@H]1B(O)O: 0.0

C7H11NOS2 (±2 kJ/mol):

C=C[C@@H](S/C=C\SC)C(N)=O: 0.6
C=C[C@@H](NC(C)=O)S/C=C\S: 0.0

C7H14 (±0.7 kJ/mol):

CC(C)[C@@H]1C[C@@H]1C: 5.5
CC(C)[C@@H]1C[C@H]1C: 0.0

C10H13NS (±0.9 kJ/mol):

CS/C=C(/C)c1ccc(N)cc1: 3.7
CS/C=C(\C)c1ccc(N)cc1: 0.0